## Bond lengths and angles (calculated, gas phase, atoms numbered as in the SMILES, hydrogens last)

### O=C(CC(F)F)O/N=C/C(F)F

bond,length (Å)
O1=C2,1.190
C2-C3,1.505
C3-C4,1.507
C4-F5,1.357
C4-F6,1.357
C2-O7,1.373
O7-N8,1.406
N8=C9,1.270
C9-C10,1.493
C10-F11,1.356
C10-F12,1.355
C3-H13,1.087
C3-H14,1.090
C4-H15,1.087
C9-H16,1.085
C10-H17,1.087

angle,value (degrees)
O1-C2-C3,125.9
O1-C2-O7,125.3
C3-C2-O7,108.7
C2-C3-C4,110.8
C3-C4-F5,109.5
C3-C4-F6,109.0
F5-C4-F6,107.3
C2-O7-N8,112.1
O7-N8-C9,109.2
N8-C9-C10,116.2
C9-C10-F11,109.1
C9-C10-F12,109.2
F11-C10-F12,107.2

### O=C(CC(F)F)O/N=C/C1CCC1

bond,length (Å)
O1=C2,1.197
C2-C3,1.506
C3-C4,1.506
C4-F5,1.361
C4-F6,1.356
C2-O7,1.363
O7-N8,1.421
N8=C9,1.274
C9-C10,1.480
C10-C11,1.550
C11-C12,1.543
C12-C13,1.543
C13-C10,1.551
C3-H14,1.087
C3-H15,1.089
C4-H16,1.086
C9-H17,1.088
C10-H18,1.089
C11-H19,1.090
C11-H20,1.087
C12-H21,1.086
C12-H22,1.088
C13-H23,1.087
C13-H24,1.090

angle,value (degrees)
O1-C2-C3,124.5
O1-C2-O7,117.8
C3-C2-O7,117.7
C2-C3-C4,110.5
C3-C4-F5,108.7
C3-C4-F6,109.8
F5-C4-F6,107.0
C2-O7-N8,113.7
O7-N8-C9,109.0
N8-C9-C10,119.9
C9-C10-C11,118.0
C9-C10-C13,117.9
C11-C10-C13,87.6
C10-C11-C12,88.3

### O=C(CC(F)F)O/N=C\C1CCC1

bond,length (Å)
O1=C2,1.197
C2-C3,1.506
C3-C4,1.506
C4-F5,1.361
C4-F6,1.356
C2-O7,1.363
O7-N8,1.422
N8=C9,1.277
C9-C10,1.486
C10-C11,1.542
C11-C12,1.544
C12-C13,1.544
C13-C10,1.553
C3-H14,1.087
C3-H15,1.089
C4-H16,1.086
C9-H17,1.085
C10-H18,1.090
C11-H19,1.087
C11-H20,1.091
C12-H21,1.088
C12-H22,1.087
C13-H23,1.086
C13-H24,1.090

angle,value (degrees)
O1-C2-C3,124.5
O1-C2-O7,117.7
C3-C2-O7,117.8
C2-C3-C4,110.4
C3-C4-F5,108.8
C3-C4-F6,109.8
F5-C4-F6,107.0
C2-O7-N8,113.6
O7-N8-C9,108.9
N8-C9-C10,126.9
C9-C10-C11,118.7
C9-C10-C13,118.4
C11-C10-C13,88.2
C10-C11-C12,88.2

### O=C(CC(F)F)O/N=C/[C@@H]1CO1

bond,length (Å)
O1=C2,1.193
C2-C3,1.508
C3-C4,1.506
C4-F5,1.358
C4-F6,1.358
C2-O7,1.364
O7-N8,1.416
N8=C9,1.273
C9-C10,1.470
C10-C11,1.465
C11-O12,1.424
O12-C10,1.431
C3-H13,1.087
C3-H14,1.090
C4-H15,1.087
C9-H16,1.087
C10-H17,1.082
C11-H18,1.081
C11-H19,1.083

angle,value (degrees)
O1-C2-C3,125.2
O1-C2-O7,125.7
C3-C2-O7,109.1
C2-C3-C4,110.3
C3-C4-F5,109.4
C3-C4-F6,109.3
F5-C4-F6,107.2
C2-O7-N8,112.3
O7-N8-C9,108.6
N8-C9-C10,118.0
C9-C10-C11,119.5
C9-C10-O12,114.5
C11-C10-O12,58.9
C10-C11-O12,59.3

### O=C(CC(F)F)O/N=C\[C@@H]1CO1

bond,length (Å)
O1=C2,1.195
C2-C3,1.505
C3-C4,1.507
C4-F5,1.360
C4-F6,1.356
C2-O7,1.368
O7-N8,1.416
N8=C9,1.275
C9-C10,1.474
C10-C11,1.469
C11-O12,1.421
O12-C10,1.430
C3-H13,1.087
C3-H14,1.089
C4-H15,1.086
C9-H16,1.083
C10-H17,1.079
C11-H18,1.081
C11-H19,1.083

angle,value (degrees)
O1-C2-C3,124.9
O1-C2-O7,117.5
C3-C2-O7,117.7
C2-C3-C4,110.4
C3-C4-F5,108.7
C3-C4-F6,109.7
F5-C4-F6,107.1
C2-O7-N8,113.5
O7-N8-C9,109.8
N8-C9-C10,127.8
C9-C10-C11,118.4
C9-C10-O12,113.7
C11-C10-O12,58.7
C10-C11-O12,59.3

### O=C(CC(F)F)O/N=C/CCO

bond,length (Å)
O1=C2,1.194
C2-C3,1.507
C3-C4,1.506
C4-F5,1.358
C4-F6,1.358
C2-O7,1.361
O7-N8,1.420
N8=C9,1.272
C9-C10,1.493
C10-C11,1.522
C11-O12,1.411
C3-H13,1.087
C3-H14,1.090
C4-H15,1.087
C9-H16,1.087
C10-H17,1.093
C10-H18,1.093
C11-H19,1.088
C11-H20,1.093
O12-H21,0.963

angle,value (degrees)
O1-C2-C3,125.2
O1-C2-O7,125.6
C3-C2-O7,109.2
C2-C3-C4,110.7
C3-C4-F5,109.1
C3-C4-F6,109.5
F5-C4-F6,107.2
C2-O7-N8,111.9
O7-N8-C9,109.4
N8-C9-C10,119.1
C9-C10-C11,114.1
C10-C11-O12,112.8